# Torsional profiles of O=[N+]([O-])[C@@H]1CCO1, computed (isolated molecules, the rest relaxed at each angle, atoms numbered as in the SMILES, hydrogens last, ±0.4 kJ/mol)

| O1-N2-C4-C5 angle (degrees) | torsional energy (kJ/mol) |
| --- | --- |
| -120 | 1 |
| -60 | 4 |
| 0 | 8 |
| 60 | 1 |
| 120 | 4 |
| 180 | 8 |